Bond dissociation enthalpies of C#CCNC(=O)CCN (calculated, gas phase, 298.15 K, ±2 kJ/mol)

| bond | radicals formed | bond dissociation enthalpy (kJ/mol) |
| --- | --- | --- |
| C-H | [C]#CCNC(=O)CCN + [H] | 558 |
| C-C | [C]#C + [CH2]NC(=O)CCN | 484 |
| N-H | C#CC[N]C(=O)CCN + [H] | 458 |
| N-H | C#CCNC(=O)CC[NH] + [H] | 421 |
| C-N | C#CC[NH] + NCC[C]=O | 411 |
| C-H | C#CCNC(=O)[CH]CN + [H] | 403 |
| C-H | C#CCNC(=O)C[CH]N + [H] | 387 |
| C-C | C#CCN[C]=O + [CH2]CN | 380 |
| C-N | C#CCNC(=O)C[CH2] + [NH2] | 368 |
| C-N | C#C[CH2] + [NH]C(=O)CCN | 350 |
| C-C | C#CCNC([CH2])=O + [CH2]N | 341 |
| C-H | C#C[CH]NC(=O)CCN + [H] | 340 |